# Reaction thermochemistry, computed (gas phase, 298.15 K, machine-learned potential, ±0.8 kcal/mol)

| reaction | heat of reaction (kcal/mol) | ΔG (kcal/mol) | log10 K |
| --- | --- | --- | --- |
| CCc1cccc(C(=O)OCOC)c1 + C → CC + COCOC(=O)c1cccc(C)c1 | 2.7 | 1.3 | -0.9 |
| CCc1cccc(C(=O)OCOC)c1 + ClCl → CCc1ccc(Cl)c(C(=O)OCOC)c1 + Cl | -24.2 | -24.0 | 17.6 |